Vibrations (calculated, gas phase, harmonic):

C=C(/C=C\CC(=O)O)C(=O)OC, C8H10O4

Vibrational wavenumbers, cm⁻¹: 23, 34, 57, 72, 111, 148, 166, 198, 224, 302, 354, 361, 430, 479, 491, 521, 559, 626, 668, 712, 748, 787, 840, 851, 905, 952, 961, 999, 1001, 1043, 1073, 1164, 1186, 1198, 1224, 1234, 1275, 1308, 1314, 1407, 1428, 1455, 1469, 1478, 1496, 1508, 1667, 1699, 1783, 1813, 3053, 3066, 3112, 3149, 3154, 3165, 3180, 3188, 3258, 3766
Zero-point energy: 454 kJ/mol
Entropy at 298.15 K (vibrations below 60 cm^-1 counted as 60): 470.6 J/(mol K)
Rotational constants (GHz): 2.467, 0.394, 0.369

C=C(/C=C/CC(=O)O)C(C)(C)C, C10H16O2

Vibrational wavenumbers, cm⁻¹: 25, 36, 52, 66, 99, 183, 220, 234, 265, 282, 290, 308, 328, 365, 377, 398, 459, 490, 522, 554, 623, 646, 662, 730, 752, 838, 872, 906, 928, 946, 949, 956, 961, 989, 1011, 1049, 1051, 1109, 1155, 1188, 1219, 1246, 1253, 1291, 1311, 1330, 1363, 1398, 1400, 1419, 1426, 1450, 1459, 1487, 1491, 1496, 1509, 1513, 1528, 1667, 1710, 1820, 3028, 3030, 3034, 3035, 3102, 3104, 3105, 3110, 3111, 3114, 3117, 3145, 3158, 3177, 3249, 3772
Zero-point energy: 634 kJ/mol
Entropy at 298.15 K (vibrations below 60 cm^-1 counted as 60): 487.7 J/(mol K)
Rotational constants (GHz): 2.252, 0.352, 0.331

C=C(/C=C\CC(=O)O)CC(=O)O, C8H10O4

Vibrational wavenumbers, cm⁻¹: 35, 54, 70, 91, 123, 134, 168, 196, 276, 374, 383, 418, 448, 526, 544, 588, 641, 656, 669, 707, 746, 753, 794, 870, 902, 914, 940, 955, 972, 997, 1004, 1066, 1172, 1179, 1208, 1256, 1277, 1289, 1306, 1323, 1372, 1418, 1440, 1449, 1467, 1482, 1691, 1696, 1802, 1834, 3053, 3070, 3101, 3126, 3136, 3147, 3166, 3241, 3676, 3763
Zero-point energy: 456 kJ/mol
Entropy at 298.15 K (vibrations below 60 cm^-1 counted as 60): 460.9 J/(mol K)
Rotational constants (GHz): 1.400, 0.605, 0.469